**Reaction enthalpies from bond strengths (computed, isolated molecules, 298.15 K, bond dissociation enthalpies in kcal/mol, from a machine-learned potential, ±0.5 kcal/mol)**

CC(=O)OC(Cc1ccc(Cl)cc1)C(=O)O + Br (hydrogen bromide) -> CC(=O)Br + O=C(O)C(O)Cc1ccc(Cl)cc1; broken C-O in CC(=O)OC(Cc1ccc(Cl)cc1)C(=O)O 101.1, Br-H in Br (hydrogen bromide) 87.2; formed C-Br in CC(=O)Br 69.3, O-H in O=C(O)C(O)Cc1ccc(Cl)cc1 109.8; ΔH 188.3 - 179.1 = 9.2 kcal/mol

CC(C(=O)O)C(=O)O + O (water) -> CO (methanol) + O=C(O)CC(=O)O (malonic acid); broken C-C in CC(C(=O)O)C(=O)O 81.9, O-H in O (water) 118.6; formed C-O in CO (methanol) 91.8, C-H in O=C(O)CC(=O)O (malonic acid) 93.3; ΔH 200.5 - 185.1 = 15.4 kcal/mol

CC(C(=O)O)C(C)(C)C + ClCl (chlorine) -> CC(C)(C)C(Cl)C(=O)O + CCl (chloromethane); broken C-C in CC(C(=O)O)C(C)(C)C 82.3, Cl-Cl in ClCl (chlorine) 57.8; formed C-Cl in CC(C)(C)C(Cl)C(=O)O 75.0, C-Cl in CCl (chloromethane) 83.6; ΔH 140.1 - 158.6 = -18.5 kcal/mol